# Conformers of O=C(CCO)SCc1cccs1, calculated (gas phase, atoms numbered as in the SMILES, hydrogens last, ±0.1 kcal/mol)

conformer	shape	energy above the lowest (kcal/mol)
1	O1-C2-C3-C4 16°; C2-C3-C4-O5 -66°; C3-C4-O5-H17 63°; O1-C2-S6-C7 0°; C2-S6-C7-C8 -85°; hydrogen bond O5-H···O1 2.13 Å	0.00
2	O1-C2-C3-C4 18°; C2-C3-C4-O5 -66°; C3-C4-O5-H17 63°; O1-C2-S6-C7 3°; C2-S6-C7-C8 173°; hydrogen bond O5-H···O1 2.13 Å	1.00
3	O1-C2-C3-C4 39°; C2-C3-C4-O5 69°; C3-C4-O5-H17 -165°; O1-C2-S6-C7 5°; C2-S6-C7-C8 81°	2.03
4	O1-C2-C3-C4 28°; C2-C3-C4-O5 178°; C3-C4-O5-H17 72°; O1-C2-S6-C7 5°; C2-S6-C7-C8 82°	2.92
5	O1-C2-C3-C4 2°; C2-C3-C4-O5 180°; C3-C4-O5-H17 178°; O1-C2-S6-C7 0°; C2-S6-C7-C8 -176°	3.67